## Reaction enthalpies from bond strengths, calculated (isolated molecules, 298.15 K, bond dissociation enthalpies in kJ/mol, machine-learned potential, ±2 kJ/mol)

O=CC1CCC(C2CC2)CC1 + Cl (hydrogen chloride) -> O=CC1CCC(C2(Cl)CC2)CC1 + [H][H] (hydrogen): ΔH 57.4 kJ/mol
  broken: C-H in O=CC1CCC(C2CC2)CC1 445.7, Cl-H in Cl (hydrogen chloride) 431.1
  formed: C-Cl in O=CC1CCC(C2(Cl)CC2)CC1 384.0, H-H in [H][H] (hydrogen) 435.4

O=CC1CCC(C=O)CC1 + CCl (chloromethane) -> CC(=O)C1CCC(C=O)CC1 + Cl (hydrogen chloride): ΔH -59.3 kJ/mol
  broken: C-H in O=CC1CCC(C=O)CC1 374.0, C-Cl in CCl (chloromethane) 349.7
  formed: C-C in CC(=O)C1CCC(C=O)CC1 351.9, H-Cl in Cl (hydrogen chloride) 431.1

O=CC1CCC(CCl)CC1 + ClCl (chlorine) -> O=CCl + ClCC1CCC(Cl)CC1: ΔH -118.7 kJ/mol
  broken: C-C in O=CC1CCC(CCl)CC1 346.2, Cl-Cl in ClCl (chlorine) 242.0
  formed: C-Cl in O=CCl 347.1, C-Cl in ClCC1CCC(Cl)CC1 359.8